Computed bonds broken and formed (isolated molecules, 298.15 K, bond dissociation enthalpies in kJ/mol, ±3 kJ/mol)

O=C(C1CCC1)N(c1ccccc1)C(F)F + S (hydrogen sulfide) -> SC1CCC1 (mercaptocyclobutane) + O=CN(c1ccccc1)C(F)F
Broken: C-C in O=C(C1CCC1)N(c1ccccc1)C(F)F 378.0, S-H in S (hydrogen sulfide) 380.5
Formed: C-S in SC1CCC1 (mercaptocyclobutane) 320.4, C-H in O=CN(c1ccccc1)C(F)F 398.4
ΔH = 758.5 - 718.8 = 39.7 kJ/mol